Calculated geometry and vibrations (isolated molecules, Å, at the energy minimum)

**CS[C@H](O)CC(=O)CF, C5H9FO2S**

18
CS[C@H](O)CC(=O)CF
F -2.1797 -2.4489 1.1888
C -2.5608 -1.1476 0.9366
C 2.5681 1.8227 0.2644
H 2.8301 2.5375 1.0398
H 1.7408 -0.6614 -0.8961
C -1.5934 -0.4441 0.0069
H 2.2354 2.3523 -0.6234
C -0.2696 -1.1045 -0.2907
H -2.5870 -0.5996 1.8792
H 3.4357 1.2087 0.0334
H -0.3254 1.1006 -1.5224
H 0.0195 -1.7494 0.5371
H -0.4333 -1.7523 -1.1569
S 1.2227 0.8141 0.9062
C 0.8419 -0.1128 -0.6185
H -3.5520 -1.1467 0.4884
O -1.9317 0.6215 -0.4636
O 0.5387 0.7097 -1.7093

Vibrational wavenumbers, cm⁻¹: 8, 56, 67, 102, 139, 184, 199, 226, 325, 395, 444, 459, 518, 603, 657, 689, 747, 816, 867, 965, 982, 995, 1042, 1097, 1109, 1182, 1218, 1267, 1282, 1295, 1354, 1386, 1401, 1448, 1468, 1474, 1482, 1495, 1766, 3043, 3052, 3066, 3082, 3119, 3133, 3143, 3161, 3720
Zero-point energy: 88.2 kcal/mol
Entropy at 298.15 K (vibrations below 60 cm^-1 counted as 60): 433.7 J/(mol K)
Rotational constants (GHz): 2.526, 0.741, 0.680

**O=[N+]([O-])[C@H]1CC[C@H](CCO)[C@H]1NO, C7H14N2O4**

27
O=[N+]([O-])[C@H]1CC[C@H](CCO)[C@H]1NO
H -1.9793 -1.6492 -0.2948
H 0.2526 -1.4218 -0.6852
H -1.4357 2.2384 -0.3092
C -0.0198 -0.8431 0.2006
H 0.8082 0.3944 -2.0095
H 2.5685 -1.9106 0.1915
H 2.5415 0.3520 0.0238
H -2.0342 0.7804 1.5328
O -2.6347 1.6246 -2.2809
C -1.5241 -1.0590 0.4982
C -2.1566 0.3362 0.5442
O 1.0253 2.2734 -1.5439
C 0.8771 -1.2805 1.3573
H 1.9242 2.5882 -1.4233
C 2.3689 -1.2711 1.0594
H 0.4279 1.2047 0.7408
H 0.6819 -0.6535 2.2325
O -1.3140 -0.0888 -2.4016
H -3.2169 0.3565 0.3008
N -1.7837 0.8861 -1.8207
O 2.9049 0.0223 0.8589
C -1.3194 1.1671 -0.4231
H 2.9061 -1.6953 1.9063
C 0.0997 0.6583 -0.1467
H 0.6031 -2.3038 1.6292
N 1.1031 0.8881 -1.1721
H -1.6746 -1.5939 1.4346

Vibrational wavenumbers, cm⁻¹: 48, 58, 90, 104, 137, 165, 197, 240, 266, 277, 287, 302, 363, 384, 446, 490, 572, 588, 634, 705, 751, 782, 828, 852, 876, 899, 926, 939, 948, 1001, 1025, 1038, 1073, 1091, 1120, 1122, 1131, 1174, 1194, 1235, 1248, 1275, 1284, 1309, 1314, 1324, 1344, 1348, 1370, 1382, 1398, 1401, 1411, 1421, 1474, 1491, 1492, 1504, 1509, 1511, 1604, 2994, 3017, 3042, 3054, 3061, 3067, 3072, 3093, 3112, 3126, 3164, 3483, 3642, 3829
Zero-point energy: 143.7 kcal/mol
Entropy at 298.15 K (vibrations below 60 cm^-1 counted as 60): 468.6 J/(mol K)
Rotational constants (GHz): 1.268, 0.604, 0.475

**O=[N+]([O-])[C@H]1CC[C@H](CCO)[C@@H]1NO, C7H14N2O4**

27
O=[N+]([O-])[C@H]1CC[C@H](CCO)[C@@H]1NO
H -0.1755 -1.9030 1.7114
H -2.3834 -2.2190 0.6926
H 2.1628 1.6254 1.5858
H 0.5810 -1.7488 0.1372
C -0.3403 -1.5552 0.6876
C -0.2928 0.7859 -0.4891
H 0.2653 0.0861 2.7483
N 1.3358 2.6114 -0.6693
O 1.1278 2.8777 -1.8469
C 1.2028 1.1597 -0.3103
H -1.9085 -1.3213 -1.4280
H -0.2314 1.6289 2.0549
H 2.1229 -0.0843 1.1567
C -1.4660 -2.4155 0.1282
H 1.8100 0.6392 -1.0435
C 1.5553 0.8455 1.1374
C 0.1993 0.6532 1.8217
C -0.6486 -0.0520 0.7564
O 0.3540 -0.7192 -2.1919
H -0.8803 1.7062 -0.4230
O -1.7094 -2.2550 -1.2624
O 1.5842 3.4322 0.1966
H -0.5640 0.9596 -2.4743
H -0.1263 -1.5586 -2.1229
N -0.6439 0.2222 -1.7826
H -1.2164 -3.4667 0.2608
H -1.7145 0.0654 0.9684

Vibrational wavenumbers, cm⁻¹: 32, 47, 104, 120, 167, 196, 236, 247, 271, 304, 341, 359, 420, 449, 489, 598, 631, 640, 650, 670, 704, 769, 816, 847, 868, 891, 905, 946, 951, 994, 1009, 1039, 1061, 1088, 1104, 1117, 1128, 1158, 1204, 1212, 1236, 1259, 1269, 1309, 1321, 1336, 1353, 1358, 1372, 1390, 1408, 1414, 1415, 1442, 1464, 1481, 1486, 1507, 1516, 1549, 1602, 3009, 3029, 3035, 3044, 3054, 3074, 3091, 3103, 3113, 3145, 3149, 3502, 3633, 3678
Zero-point energy: 144.3 kcal/mol
Entropy at 298.15 K (vibrations below 60 cm^-1 counted as 60): 455.0 J/(mol K)
Rotational constants (GHz): 1.429, 0.570, 0.451

**O=[N+]([O-])[C@H]1CC[C@@H](CCO)[C@H]1NO, C7H14N2O4**

27
O=[N+]([O-])[C@H]1CC[C@@H](CCO)[C@H]1NO
C -0.8064 0.0003 0.5257
H 1.0423 -0.8760 1.2627
C -0.9130 1.5283 0.6288
H -1.7614 1.8343 1.2387
H 0.4566 1.7306 2.2888
C -1.7043 -0.5921 -0.5592
N 1.0773 -1.0965 -0.7615
H -2.6082 -2.4385 -1.1866
H 0.8974 -0.5455 -1.5951
O 0.9866 1.5444 -1.7182
O 2.8102 2.3381 -0.8603
H -1.0393 1.9589 -0.3643
C 1.4469 1.0691 0.5292
H -1.1222 -0.4304 1.4784
C -2.0787 -2.0483 -0.3119
H -2.6328 -0.0162 -0.5888
O -0.9785 -2.8759 0.0131
N 1.7844 1.6878 -0.7934
H -2.7641 -2.1018 0.5360
H -0.2015 -2.5244 -0.4453
H 2.6530 -2.1641 -0.7953
C 0.7234 -0.2923 0.4000
H 2.4001 1.0063 1.0403
C 0.4214 1.9654 1.2236
O 2.5105 -1.2159 -0.7488
H 0.6493 3.0233 1.1074
H -1.2489 -0.4689 -1.5440

Vibrational wavenumbers, cm⁻¹: 26, 69, 89, 114, 145, 180, 207, 243, 258, 265, 300, 322, 365, 384, 460, 521, 544, 567, 618, 648, 750, 786, 831, 851, 872, 895, 925, 947, 957, 991, 1010, 1040, 1068, 1088, 1109, 1138, 1169, 1183, 1199, 1212, 1250, 1272, 1284, 1312, 1324, 1334, 1342, 1356, 1362, 1369, 1393, 1396, 1405, 1417, 1488, 1490, 1493, 1505, 1520, 1529, 1604, 3008, 3035, 3042, 3056, 3056, 3066, 3081, 3084, 3113, 3122, 3164, 3485, 3645, 3832
Zero-point energy: 143.8 kcal/mol
Entropy at 298.15 K (vibrations below 60 cm^-1 counted as 60): 465.0 J/(mol K)
Rotational constants (GHz): 1.265, 0.615, 0.498

**CC(=O)[C@H]1NC[C@H]2C[C@H](C#N)CC[C@@H]2[C@@H]1C(C)C, C15H24N2O**

42
CC(=O)[C@H]1NC[C@H]2C[C@H](C#N)CC[C@@H]2[C@@H]1C(C)C
C -0.4401 0.4794 2.6981
H -2.4514 0.2267 0.0491
C -0.3458 0.7047 0.1872
H 0.5507 -1.8432 -3.2242
N 1.9837 -1.0691 0.1825
H 0.1543 1.3865 2.8410
N -3.4345 -1.2474 2.6192
H 4.5286 1.6880 -0.9097
O 2.0896 2.0793 -1.3347
C -1.9156 0.8928 2.6981
C -2.2100 1.7913 1.4907
C -1.8236 -0.6581 -2.5503
C 1.4638 -0.5067 1.4218
H -1.1868 -1.5882 -0.7311
H 1.9823 -0.8038 -1.8600
H 4.0484 0.6552 0.4585
H -0.2349 -0.1817 3.5422
C 0.1459 0.0725 -1.1334
H 0.0822 0.8465 -1.9036
H -2.0165 1.7809 -0.6492
H -2.4330 0.1318 -2.1214
H -0.5800 -1.1308 1.2961
H -1.3808 -0.2724 -3.4708
C -0.0266 -0.1888 1.3915
C 1.6374 -0.2541 -0.9794
C 3.9658 0.8070 -0.6170
H -2.4823 -1.4849 -2.8167
H -0.6359 -3.0086 -2.6558
C 0.0572 -2.2326 -2.3315
H -1.6308 2.7091 1.6159
C -2.7741 -0.2987 2.6685
H 1.6944 -1.1957 2.2358
C -1.8190 1.1074 0.1864
H 4.3696 -0.0886 -1.0861
H 1.6167 -2.0035 0.0596
C -0.7161 -1.1306 -1.6065
C 2.5197 0.9990 -0.9928
H -2.1463 1.4274 3.6209
H 0.2343 1.6274 0.3160
H -3.2643 2.0671 1.4797
H 2.0102 0.4216 1.6279
H 0.8134 -2.7146 -1.7125

Vibrational wavenumbers, cm⁻¹: 46, 61, 70, 81, 97, 130, 136, 167, 169, 210, 224, 233, 280, 291, 305, 316, 327, 335, 353, 385, 397, 436, 440, 446, 487, 538, 552, 580, 590, 617, 693, 748, 762, 768, 822, 830, 835, 886, 920, 923, 929, 942, 965, 971, 982, 1000, 1009, 1038, 1051, 1065, 1084, 1095, 1111, 1126, 1132, 1152, 1163, 1189, 1195, 1203, 1207, 1228, 1244, 1257, 1294, 1304, 1311, 1327, 1336, 1337, 1347, 1358, 1368, 1375, 1383, 1388, 1395, 1398, 1399, 1406, 1414, 1416, 1425, 1463, 1477, 1484, 1490, 1493, 1494, 1498, 1501, 1509, 1519, 1523, 1766, 2285, 2993, 2997, 3010, 3023, 3027, 3028, 3034, 3034, 3038, 3039, 3043, 3054, 3066, 3074, 3080, 3085, 3096, 3098, 3104, 3109, 3126, 3149, 3163, 3533
Zero-point energy: 234.9 kcal/mol
Entropy at 298.15 K (vibrations below 60 cm^-1 counted as 60): 559.3 J/(mol K)
Rotational constants (GHz): 0.594, 0.325, 0.274

**Cc1nccc(P(C)C)c1[C@H](O)C1CCC1, C13H20NOP**

36
Cc1nccc(P(C)C)c1[C@H](O)C1CCC1
C 2.4682 -0.8553 0.5454
C 0.6545 -0.1130 -0.8389
H 1.5422 -0.4170 3.2349
C 0.3429 -1.3093 -3.0774
H 3.4136 1.1612 2.2816
C 2.7496 -1.8190 -0.4046
H -3.9687 -0.4121 0.9907
H -0.6955 -1.6133 -2.9492
C -1.7255 0.3670 -0.2100
H 3.0770 -0.7982 1.4373
P 1.0456 1.3382 1.5822
H -1.4755 0.6281 0.8217
H 0.8663 -2.0875 -3.6238
H 0.3485 -0.3952 -3.6707
H -4.5297 -0.8929 -0.6201
C -0.5742 0.7357 -1.1284
H -0.1984 -0.2387 2.9448
C 1.4059 0.0255 0.3364
C 1.0405 -1.1123 -1.7577
H 3.1456 2.4229 1.0622
H -3.4716 1.8063 -0.0686
H -3.2450 1.0050 -1.6342
N 2.0631 -1.9456 -1.5408
C 2.7352 1.9467 1.9511
H -0.1487 2.3836 -0.1986
C -2.2988 -1.0676 -0.2623
O -0.3190 2.1325 -1.1155
H -1.9376 -1.7905 0.4662
H 3.5659 -2.5157 -0.2609
C -3.1348 0.8945 -0.5548
C 0.7400 0.3012 3.0648
C -3.7038 -0.4557 -0.0647
H 2.6598 2.6980 2.7368
H -0.8946 0.5327 -2.1485
H 0.6527 0.9512 3.9351
H -2.1954 -1.4915 -1.2617

Vibrational wavenumbers, cm⁻¹: 23, 44, 66, 76, 98, 138, 146, 167, 178, 188, 200, 211, 222, 252, 260, 290, 306, 344, 372, 412, 440, 487, 521, 550, 563, 584, 652, 682, 698, 732, 772, 788, 804, 829, 845, 860, 879, 891, 912, 920, 937, 963, 969, 983, 984, 1008, 1045, 1059, 1077, 1113, 1127, 1154, 1179, 1201, 1218, 1228, 1255, 1257, 1259, 1269, 1284, 1287, 1301, 1319, 1333, 1345, 1396, 1404, 1424, 1458, 1464, 1467, 1475, 1477, 1479, 1482, 1490, 1502, 1504, 1517, 1589, 1610, 3031, 3036, 3040, 3046, 3057, 3061, 3067, 3100, 3110, 3115, 3120, 3122, 3123, 3127, 3134, 3135, 3155, 3168, 3191, 3705
Zero-point energy: 192.9 kcal/mol
Entropy at 298.15 K (vibrations below 60 cm^-1 counted as 60): 553.1 J/(mol K)
Rotational constants (GHz): 0.561, 0.429, 0.309